# Conformers, computed (isolated molecules, atoms numbered as in the SMILES, hydrogens last, ±0.4 kJ/mol)

## O=C(N[C@@H]1[C@H](F)[C@@H]2C[C@@H]2[C@H]([N+](=O)[O-])[C@@H]1Cl)[C@@H]1CCCCS1

conformer  shape                                                                                                      ΔE (kJ/mol)
1          O1-C2-N3-C4 6°; C2-N3-C4-C5 -156°; C9-C10-N11-O12 176°; O1-C2-C16-C17 -89°                                 0.0
2          O1-C2-N3-C4 9°; C2-N3-C4-C5 -155°; C9-C10-N11-O12 175°; O1-C2-C16-C17 -7°                                  1.6
3          O1-C2-N3-C4 12°; C2-N3-C4-C5 -154°; C9-C10-N11-O12 -4°; O1-C2-C16-C17 35°                                  2.0
4          O1-C2-N3-C4 -12°; C2-N3-C4-C5 -76°; C9-C10-N11-O12 174°; O1-C2-C16-C17 79°                                 9.1
5          O1-C2-N3-C4 7°; C2-N3-C4-C5 -100°; C9-C10-N11-O12 98°; O1-C2-C16-C17 -2°; hydrogen bond N3-H···O13 1.98 Å  17.3

## C[Si](C)(C)CC(=O)[C@@H](O)c1ccc(C#N)cc1

conformer  shape                                                                                                                          ΔE (kJ/mol)
1          C1-Si2-C5-C6 -172°; Si2-C5-C6-O7 -63°; C5-C6-C8-O9 176°; C6-C8-O9-H30 -2°; C6-C8-C10-C11 -88°; hydrogen bond O9-H···O7 1.93 Å  0.0
2          C1-Si2-C5-C6 53°; Si2-C5-C6-O7 79°; C5-C6-C8-O9 170°; C6-C8-O9-H30 3°; C6-C8-C10-C11 -80°; hydrogen bond O9-H···O7 1.93 Å      1.7
3          C1-Si2-C5-C6 176°; Si2-C5-C6-O7 80°; C5-C6-C8-O9 172°; C6-C8-O9-H30 2°; C6-C8-C10-C11 103°; hydrogen bond O9-H···O7 1.93 Å     1.8
4          C1-Si2-C5-C6 80°; Si2-C5-C6-O7 90°; C5-C6-C8-O9 176°; C6-C8-O9-H30 -1°; C6-C8-C10-C11 100°; hydrogen bond O9-H···O7 1.92 Å     3.3

## O=C(O)CC/C(O)=C/c1ccccc1

conformer  shape                                                                                                                  ΔE (kJ/mol)
1          O1-C2-O3-H15 1°; O1-C2-C4-C5 12°; C2-C4-C5-C6 -78°; C4-C5-C6-O7 69°; C5-C6-O7-H20 -5°; hydrogen bond O7-H···O1 1.83 Å  0.0
2          O1-C2-O3-H15 1°; O1-C2-C4-C5 22°; C2-C4-C5-C6 73°; C4-C5-C6-O7 68°; C5-C6-O7-H20 -172°                                 7.8
3          O1-C2-O3-H15 1°; O1-C2-C4-C5 -113°; C2-C4-C5-C6 58°; C4-C5-C6-O7 66°; C5-C6-O7-H20 179°                                10.6
4          O1-C2-O3-H15 0°; O1-C2-C4-C5 -4°; C2-C4-C5-C6 -179°; C4-C5-C6-O7 179°; C5-C6-O7-H20 174°                               12.1

## O=C(O)CC/C(O)=C\c1ccccc1

conformer  shape                                                                                                                 ΔE (kJ/mol)
1          O1-C2-O3-H15 1°; O1-C2-C4-C5 5°; C2-C4-C5-C6 -77°; C4-C5-C6-O7 73°; C5-C6-O7-H20 -7°; hydrogen bond O7-H···O1 1.88 Å  0.0
2          O1-C2-O3-H15 1°; O1-C2-C4-C5 19°; C2-C4-C5-C6 68°; C4-C5-C6-O7 48°; C5-C6-O7-H20 179°                                 8.2
3          O1-C2-O3-H15 0°; O1-C2-C4-C5 -4°; C2-C4-C5-C6 177°; C4-C5-C6-O7 -54°; C5-C6-O7-H20 -179°                              9.2
4          O1-C2-O3-H15 0°; O1-C2-C4-C5 115°; C2-C4-C5-C6 -180°; C4-C5-C6-O7 -70°; C5-C6-O7-H20 178°                             11.4

## C[C@@H](CN)COC(F)(F)F

conformer  shape                                                                                        ΔE (kJ/mol)
1          C1-C2-C3-N4 -173°; C2-C3-N4-H17 -166°; C1-C2-C5-O6 -59°; C2-C5-O6-C7 179°; C5-O6-C7-F8 -61°  0.0
2          C1-C2-C3-N4 -175°; C2-C3-N4-H17 -172°; C1-C2-C5-O6 63°; C2-C5-O6-C7 178°; C5-O6-C7-F8 59°    0.7
3          C1-C2-C3-N4 68°; C2-C3-N4-H17 -158°; C1-C2-C5-O6 -178°; C2-C5-O6-C7 173°; C5-O6-C7-F8 177°   0.8
4          C1-C2-C3-N4 -63°; C2-C3-N4-H17 -73°; C1-C2-C5-O6 -63°; C2-C5-O6-C7 178°; C5-O6-C7-F8 -59°    4.0
5          C1-C2-C3-N4 -62°; C2-C3-N4-H17 62°; C1-C2-C5-O6 62°; C2-C5-O6-C7 -178°; C5-O6-C7-F8 -59°     5.2

## N=C(Cc1ccccc1)OC[N+](=O)[O-]

conformer  shape                                                                                             ΔE (kJ/mol)
1          N1-C2-C3-C4 2°; C2-C3-C4-C5 97°; N1-C2-O10-C11 7°; C2-O10-C11-N12 77°; O10-C11-N12-O13 3°         0.0
2          N1-C2-C3-C4 2°; C2-C3-C4-C5 91°; N1-C2-O10-C11 5°; C2-O10-C11-N12 77°; O10-C11-N12-O13 4°         0.0
3          N1-C2-C3-C4 -111°; C2-C3-C4-C5 69°; N1-C2-O10-C11 -1°; C2-O10-C11-N12 -77°; O10-C11-N12-O13 176°  7.9
4          N1-C2-C3-C4 118°; C2-C3-C4-C5 137°; N1-C2-O10-C11 -1°; C2-O10-C11-N12 -77°; O10-C11-N12-O13 -5°   8.2